Computed reaction enthalpies from bond strengths (isolated molecules, 298.15 K, bond dissociation enthalpies in kJ/mol, machine-learned potential, ±2 kJ/mol)

CCCC(=O)Oc1ccccc1 + O (water) -> O=C(CO)Oc1ccccc1 + CC (ethane)
Broken: C-C in CCCC(=O)Oc1ccccc1 359, O-H in O (water) 496
Formed: C-O in O=C(CO)Oc1ccccc1 380, C-H in CC (ethane) 423
ΔH = 855 - 803 = 52 kJ/mol

Cc1cccc(C=CCCl)c1 + BrBr (bromine) -> Cc1cccc(Br)c1 + ClCC=CBr
Broken: C-C in Cc1cccc(C=CCCl)c1 490, Br-Br in BrBr (bromine) 192
Formed: C-Br in Cc1cccc(Br)c1 344, C-Br in ClCC=CBr 336
ΔH = 682 - 680 = 2 kJ/mol

CC(=O)OCC(=O)OCc1ccncc1 + N (ammonia) -> CC(=O)OCC(=O)OCN + c1ccncc1 (pyridine)
Broken: C-C in CC(=O)OCC(=O)OCc1ccncc1 424, N-H in N (ammonia) 449
Formed: C-N in CC(=O)OCC(=O)OCN 382, C-H in c1ccncc1 (pyridine) 468
ΔH = 873 - 850 = 23 kJ/mol

COC(=O)CC(=O)CC(O)c1ccncc1 + Cl (hydrogen chloride) -> OC(Cl)c1ccncc1 + COC(=O)CC(C)=O
Broken: C-C in COC(=O)CC(=O)CC(O)c1ccncc1 300, Cl-H in Cl (hydrogen chloride) 431
Formed: C-Cl in OC(Cl)c1ccncc1 292, C-H in COC(=O)CC(C)=O 402
ΔH = 731 - 694 = 37 kJ/mol

C#CC1CCCC(SC)C1 + CCl (chloromethane) -> C (methane) + C#CC1CCCC(SCCl)C1
Broken: H-C in C#CC1CCCC(SC)C1 390, C-Cl in CCl (chloromethane) 350
Formed: H-C in C (methane) 438, C-Cl in C#CC1CCCC(SCCl)C1 317
ΔH = 740 - 755 = -15 kJ/mol